Computed bond dissociation enthalpies of C=Cc1cccc(OCNC(C)=O)c1 (gas phase, 298.15 K, ±0.6 kcal/mol):

bond	radicals formed	bond dissociation enthalpy (kcal/mol)
C-C	[CH]=C + CC(=O)NCOc1c[c]ccc1	117.0
C-H	C=Cc1cc[c]c(OCNC(C)=O)c1 + [H]	114.8
C-H	C=Cc1[c]ccc(OCNC(C)=O)c1 + [H]	113.8
C-H	C=Cc1[c]c(OCNC(C)=O)ccc1 + [H]	112.9
C-H	C=Cc1c[c]cc(OCNC(C)=O)c1 + [H]	112.6
C-H	[CH]=Cc1cccc(OCNC(C)=O)c1 + [H]	112.2
N-H	C=Cc1cccc(OC[N]C(C)=O)c1 + [H]	109.6
C-H	C=[C]c1cccc(OCNC(C)=O)c1 + [H]	104.6
C-O	C=Cc1c[c]ccc1 + CC(=O)NC[O]	103.2
C-H	[CH2]C(=O)NCOc1cccc(C=C)c1 + [H]	98.6
C-N	C=Cc1cccc(OC[NH])c1 + C[C]=O	97.9
C-N	[CH2]Oc1cccc(C=C)c1 + CC([NH])=O	97.8
C-H	C=Cc1cccc(O[CH]NC(C)=O)c1 + [H]	96.7
C-C	C=Cc1cccc(OCN[C]=O)c1 + [CH3]	89.7
C-O	C=Cc1cccc([O])c1 + [CH2]NC(C)=O	65.2